Conformers (calculated, gas phase, atoms numbered as in the SMILES, hydrogens last, ±0.4 kJ/mol)

CS[C@@]1(F)O[C@@H](C=O)CC[C@@H]1O:

conformer,shape,relative energy (kJ/mol)
1,C1-S2-C3-F4 -49°; O5-C6-C7-O8 169°; C10-C11-O12-H23 -169°; S2 on C3 equatorial; F4 on C3 axial; C7 on C6 equatorial; O12 on C11 equatorial,0.00
2,C1-S2-C3-F4 -172°; O5-C6-C7-O8 162°; C10-C11-O12-H23 -169°; S2 on C3 equatorial; F4 on C3 axial; C7 on C6 equatorial; O12 on C11 equatorial,2.54
3,C1-S2-C3-F4 50°; O5-C6-C7-O8 164°; C10-C11-O12-H23 -61°; S2 on C3 equatorial; F4 on C3 axial; C7 on C6 equatorial; O12 on C11 equatorial,6.06
4,C1-S2-C3-F4 179°; O5-C6-C7-O8 162°; C10-C11-O12-H23 -73°; S2 on C3 equatorial; F4 on C3 axial; C7 on C6 equatorial; O12 on C11 equatorial,9.01
5,C1-S2-C3-F4 -68°; O5-C6-C7-O8 162°; C10-C11-O12-H23 64°; S2 on C3 equatorial; F4 on C3 axial; C7 on C6 equatorial; O12 on C11 equatorial,11.17

CS[C@@]1(F)O[C@H](C=O)CC[C@@H]1O:

conformer,shape,relative energy (kJ/mol)
1,C1-S2-C3-F4 -50°; O5-C6-C7-O8 -154°; C10-C11-O12-H23 -167°; S2 on C3 equatorial; F4 on C3 axial; C7 on C6 axial; O12 on C11 equatorial,0.00
2,C1-S2-C3-F4 -171°; O5-C6-C7-O8 -155°; C10-C11-O12-H23 -169°; S2 on C3 equatorial; F4 on C3 axial; C7 on C6 axial; O12 on C11 equatorial,1.83
3,C1-S2-C3-F4 47°; O5-C6-C7-O8 -153°; C10-C11-O12-H23 -57°; S2 on C3 equatorial; F4 on C3 axial; C7 on C6 axial; O12 on C11 equatorial,4.49

CS[C@@]1(N(C)C)[C@@H](C)[C@H]2[C@@H]1Cc1ncnnc1[C@]2(O)F:

conformer,shape,relative energy (kJ/mol)
1,C1-S2-C3-N4 86°; S2-C3-N4-C5 70°; C17-C18-O19-H39 -25°; hydrogen bond O19-H···N16 2.11 Å,0.00
2,C1-S2-C3-N4 -59°; S2-C3-N4-C5 87°; C17-C18-O19-H39 -25°; hydrogen bond O19-H···N16 2.11 Å,1.35
3,C1-S2-C3-N4 169°; S2-C3-N4-C5 74°; C17-C18-O19-H39 -25°; hydrogen bond O19-H···N16 2.11 Å,7.05
4,C1-S2-C3-N4 -47°; S2-C3-N4-C5 -64°; C17-C18-O19-H39 -27°; hydrogen bond O19-H···N16 2.12 Å,14.89